# Geometry of N#C[C@](O)(CC1CCC1)[N+](=O)[O-], C7H10N2O3, calculated (isolated molecules, Å, at the energy minimum)

22
N#C[C@](O)(CC1CCC1)[N+](=O)[O-]
O -2.312 1.143 -0.143
H 1.681 -1.542 -2.365
N -2.155 0.122 0.488
N -1.804 1.815 3.409
C 0.275 0.586 0.901
C -1.019 0.118 1.550
H 1.014 0.611 1.704
H -0.281 0.750 -1.821
C 0.745 -0.322 -0.216
H 2.227 1.112 -0.931
H 0.774 -1.354 0.133
C 1.476 -0.482 -2.226
C 0.078 -0.258 -1.613
H -1.742 -1.594 1.968
H -0.710 -0.971 -1.843
O -2.809 -0.903 0.394
H 2.986 -0.442 -0.525
H 1.722 0.053 -3.139
H 0.133 1.607 0.546
C -1.479 1.074 2.584
C 2.082 0.031 -0.901
O -0.884 -1.154 2.045

Rotational constants (GHz): 1.607, 0.653, 0.579